Computed conformers of Cc1ccc(/C=C/OCP(C)C)cc1 (isolated molecules, atoms numbered as in the SMILES, hydrogens last, from a machine-learned potential, ±0.4 kJ/mol):

conformer: shape | ΔE (kJ/mol)
- 1: C4-C5-C6-C7 158°; C6-C7-O8-C9 0°; C7-O8-C9-P10 -179°; O8-C9-P10-C11 51° | 0.0
- 2: C4-C5-C6-C7 -27°; C6-C7-O8-C9 -1°; C7-O8-C9-P10 -178°; O8-C9-P10-C11 -76° | 5.9
- 3: C4-C5-C6-C7 -15°; C6-C7-O8-C9 172°; C7-O8-C9-P10 179°; O8-C9-P10-C11 52° | 7.1
- 4: C4-C5-C6-C7 -24°; C6-C7-O8-C9 -5°; C7-O8-C9-P10 101°; O8-C9-P10-C11 53° | 7.3